## Conformers, computed (gas phase, atoms numbered as in the SMILES, hydrogens last, ±0.004 eV)

### CCOC[P@](C)[C@]1(F)CC[C@@H](C(=O)Nc2cccs2)CCO1

{"conformer": "1", "shape": "C1-C2-O3-C4 -179°; C2-O3-C4-P5 -178°; O3-C4-P5-C6 -72°; C4-P5-C7-F8 43°; C10-C11-C12-O13 91°", "energy_above_the_lowest_ev": 0.000}
{"conformer": "2", "shape": "C1-C2-O3-C4 -70°; C2-O3-C4-P5 -170°; O3-C4-P5-C6 -178°; C4-P5-C7-F8 48°; C10-C11-C12-O13 56°", "energy_above_the_lowest_ev": 0.020}
{"conformer": "3", "shape": "C1-C2-O3-C4 -69°; C2-O3-C4-P5 -170°; O3-C4-P5-C6 -176°; C4-P5-C7-F8 54°; C10-C11-C12-O13 -158°", "energy_above_the_lowest_ev": 0.034}
{"conformer": "4", "shape": "C1-C2-O3-C4 -82°; C2-O3-C4-P5 -82°; O3-C4-P5-C6 -74°; C4-P5-C7-F8 50°; C10-C11-C12-O13 -159°", "energy_above_the_lowest_ev": 0.143}
{"conformer": "5", "shape": "C1-C2-O3-C4 -80°; C2-O3-C4-P5 169°; O3-C4-P5-C6 27°; C4-P5-C7-F8 -74°; C10-C11-C12-O13 -157°", "energy_above_the_lowest_ev": 0.154}

### CCOC[P@](C)[C@@]1(F)CC[C@H](C(=O)Nc2cccs2)CCO1

{"conformer": "1", "shape": "C1-C2-O3-C4 -76°; C2-O3-C4-P5 -177°; O3-C4-P5-C6 -73°; C4-P5-C7-F8 52°; C10-C11-C12-O13 -80°", "energy_above_the_lowest_ev": 0.000}
{"conformer": "2", "shape": "C1-C2-O3-C4 180°; C2-O3-C4-P5 177°; O3-C4-P5-C6 -81°; C4-P5-C7-F8 162°; C10-C11-C12-O13 -101°", "energy_above_the_lowest_ev": 0.000}
{"conformer": "3", "shape": "C1-C2-O3-C4 180°; C2-O3-C4-P5 -179°; O3-C4-P5-C6 58°; C4-P5-C7-F8 -170°; C10-C11-C12-O13 -41°", "energy_above_the_lowest_ev": 0.040}
{"conformer": "4", "shape": "C1-C2-O3-C4 180°; C2-O3-C4-P5 -179°; O3-C4-P5-C6 37°; C4-P5-C7-F8 -66°; C10-C11-C12-O13 -45°", "energy_above_the_lowest_ev": 0.051}
{"conformer": "5", "shape": "C1-C2-O3-C4 180°; C2-O3-C4-P5 179°; O3-C4-P5-C6 -73°; C4-P5-C7-F8 172°; C10-C11-C12-O13 115°", "energy_above_the_lowest_ev": 0.084}

### CCOC[P@](C)[C@@]1(F)CC[C@@H](C(=O)Nc2cccs2)CCO1

{"conformer": "1", "shape": "C1-C2-O3-C4 -79°; C2-O3-C4-P5 -82°; O3-C4-P5-C6 -81°; C4-P5-C7-F8 160°; C10-C11-C12-O13 -75°; hydrogen bond N14-H···O22 2.21 Å", "energy_above_the_lowest_ev": 0.000}
{"conformer": "2", "shape": "C1-C2-O3-C4 179°; C2-O3-C4-P5 179°; O3-C4-P5-C6 169°; C4-P5-C7-F8 160°; C10-C11-C12-O13 125°", "energy_above_the_lowest_ev": 0.021}
{"conformer": "3", "shape": "C1-C2-O3-C4 77°; C2-O3-C4-P5 -177°; O3-C4-P5-C6 -178°; C4-P5-C7-F8 165°; C10-C11-C12-O13 -18°", "energy_above_the_lowest_ev": 0.123}
{"conformer": "4", "shape": "C1-C2-O3-C4 176°; C2-O3-C4-P5 66°; O3-C4-P5-C6 -107°; C4-P5-C7-F8 167°; C10-C11-C12-O13 28°", "energy_above_the_lowest_ev": 0.155}
{"conformer": "5", "shape": "C1-C2-O3-C4 178°; C2-O3-C4-P5 -81°; O3-C4-P5-C6 -78°; C4-P5-C7-F8 -59°; C10-C11-C12-O13 -134°", "energy_above_the_lowest_ev": 0.200}

### CCOC[P@](C)[C@]1(S(C)(=O)=O)CCO[C@@H]1N

{"conformer": "1", "shape": "C1-C2-O3-C4 180°; C2-O3-C4-P5 -167°; O3-C4-P5-C6 -167°; C4-P5-C7-S8 178°; P5-C7-S8-C9 62°; hydrogen bond N16-H···O3 1.97 Å", "energy_above_the_lowest_ev": 0.000}
{"conformer": "2", "shape": "C1-C2-O3-C4 175°; C2-O3-C4-P5 -85°; O3-C4-P5-C6 -83°; C4-P5-C7-S8 50°; P5-C7-S8-C9 180°", "energy_above_the_lowest_ev": 0.130}
{"conformer": "3", "shape": "C1-C2-O3-C4 -176°; C2-O3-C4-P5 165°; O3-C4-P5-C6 33°; C4-P5-C7-S8 47°; P5-C7-S8-C9 54°", "energy_above_the_lowest_ev": 0.179}
{"conformer": "4", "shape": "C1-C2-O3-C4 -73°; C2-O3-C4-P5 -169°; O3-C4-P5-C6 69°; C4-P5-C7-S8 -170°; P5-C7-S8-C9 64°", "energy_above_the_lowest_ev": 0.188}
{"conformer": "5", "shape": "C1-C2-O3-C4 80°; C2-O3-C4-P5 78°; O3-C4-P5-C6 -163°; C4-P5-C7-S8 65°; P5-C7-S8-C9 -176°", "energy_above_the_lowest_ev": 0.191}

### CCOC[P@](C)[C@@]1(S(C)(=O)=O)CCO[C@H]1N

{"conformer": "1", "shape": "C1-C2-O3-C4 -179°; C2-O3-C4-P5 164°; O3-C4-P5-C6 48°; C4-P5-C7-S8 -56°; P5-C7-S8-C9 -50°", "energy_above_the_lowest_ev": 0.000}
{"conformer": "2", "shape": "C1-C2-O3-C4 177°; C2-O3-C4-P5 -165°; O3-C4-P5-C6 172°; C4-P5-C7-S8 52°; P5-C7-S8-C9 177°", "energy_above_the_lowest_ev": 0.042}
{"conformer": "3", "shape": "C1-C2-O3-C4 -179°; C2-O3-C4-P5 178°; O3-C4-P5-C6 -76°; C4-P5-C7-S8 38°; P5-C7-S8-C9 -75°", "energy_above_the_lowest_ev": 0.065}
{"conformer": "4", "shape": "C1-C2-O3-C4 -71°; C2-O3-C4-P5 -167°; O3-C4-P5-C6 -59°; C4-P5-C7-S8 -63°; P5-C7-S8-C9 -51°", "energy_above_the_lowest_ev": 0.110}
{"conformer": "5", "shape": "C1-C2-O3-C4 -177°; C2-O3-C4-P5 165°; O3-C4-P5-C6 29°; C4-P5-C7-S8 40°; P5-C7-S8-C9 174°", "energy_above_the_lowest_ev": 0.159}

### CCOC[P@](C)[C@H]1C[C@H]1Cl

{"conformer": "1", "shape": "C1-C2-O3-C4 -179°; C2-O3-C4-P5 -180°; O3-C4-P5-C6 50°; C4-P5-C7-C8 -155°", "energy_above_the_lowest_ev": 0.000}
{"conformer": "2", "shape": "C1-C2-O3-C4 -79°; C2-O3-C4-P5 174°; O3-C4-P5-C6 49°; C4-P5-C7-C8 -153°", "energy_above_the_lowest_ev": 0.048}
{"conformer": "3", "shape": "C1-C2-O3-C4 -73°; C2-O3-C4-P5 -176°; O3-C4-P5-C6 50°; C4-P5-C7-C8 -155°", "energy_above_the_lowest_ev": 0.049}
{"conformer": "4", "shape": "C1-C2-O3-C4 76°; C2-O3-C4-P5 177°; O3-C4-P5-C6 51°; C4-P5-C7-C8 -156°", "energy_above_the_lowest_ev": 0.052}
{"conformer": "5", "shape": "C1-C2-O3-C4 178°; C2-O3-C4-P5 -79°; O3-C4-P5-C6 -76°; C4-P5-C7-C8 -155°", "energy_above_the_lowest_ev": 0.068}